## Calculated conformers (gas phase, atoms numbered as in the SMILES, hydrogens last, machine-learned potential, ±0.004 eV)

### C=CCC(=O)Cc1ccc(F)cc1

| conformer | shape | energy above the lowest (eV) |
| --- | --- | --- |
| 1 | C1-C2-C3-C4 115°; C2-C3-C4-O5 104°; C3-C4-C6-C7 -70°; C4-C6-C7-C8 -64° | 0.000 |
| 2 | C1-C2-C3-C4 -113°; C2-C3-C4-O5 -97°; C3-C4-C6-C7 77°; C4-C6-C7-C8 -116° | 0.001 |
| 3 | C1-C2-C3-C4 -126°; C2-C3-C4-O5 -15°; C3-C4-C6-C7 -78°; C4-C6-C7-C8 -63° | 0.008 |
| 4 | C1-C2-C3-C4 -119°; C2-C3-C4-O5 -67°; C3-C4-C6-C7 -58°; C4-C6-C7-C8 -70° | 0.010 |

### C=CCC(=O)Cc1ccc(OC)cc1

| conformer | shape | energy above the lowest (eV) |
| --- | --- | --- |
| 1 | C1-C2-C3-C4 116°; C2-C3-C4-O5 107°; C3-C4-C6-C7 -66°; C4-C6-C7-C8 -65°; C9-C10-O11-C12 0° | 0.000 |
| 2 | C1-C2-C3-C4 -116°; C2-C3-C4-O5 -116°; C3-C4-C6-C7 61°; C4-C6-C7-C8 -116°; C9-C10-O11-C12 1° | 0.001 |
| 3 | C1-C2-C3-C4 -116°; C2-C3-C4-O5 -105°; C3-C4-C6-C7 65°; C4-C6-C7-C8 64°; C9-C10-O11-C12 179° | 0.001 |
| 4 | C1-C2-C3-C4 -117°; C2-C3-C4-O5 -67°; C3-C4-C6-C7 -57°; C4-C6-C7-C8 -70°; C9-C10-O11-C12 1° | 0.008 |
| 5 | C1-C2-C3-C4 -116°; C2-C3-C4-O5 -68°; C3-C4-C6-C7 -57°; C4-C6-C7-C8 -69°; C9-C10-O11-C12 179° | 0.010 |

### C=CCCC(=O)CC(=C)C

| conformer | shape | energy above the lowest (eV) |
| --- | --- | --- |
| 1 | C1-C2-C3-C4 -4°; C2-C3-C4-C5 -74°; C3-C4-C5-O6 -19°; C4-C5-C7-C8 -86°; C5-C7-C8-C9 111° | 0.000 |
| 2 | C1-C2-C3-C4 -111°; C2-C3-C4-C5 72°; C3-C4-C5-O6 31°; C4-C5-C7-C8 80°; C5-C7-C8-C9 -111° | 0.001 |
| 3 | C1-C2-C3-C4 -120°; C2-C3-C4-C5 -178°; C3-C4-C5-O6 -6°; C4-C5-C7-C8 -87°; C5-C7-C8-C9 109° | 0.010 |
| 4 | C1-C2-C3-C4 -114°; C2-C3-C4-C5 -68°; C3-C4-C5-O6 -10°; C4-C5-C7-C8 178°; C5-C7-C8-C9 -111° | 0.032 |
| 5 | C1-C2-C3-C4 -117°; C2-C3-C4-C5 -178°; C3-C4-C5-O6 1°; C4-C5-C7-C8 178°; C5-C7-C8-C9 112° | 0.039 |

### C=CCCC(=O)CC(F)(F)F

| conformer | shape | energy above the lowest (eV) |
| --- | --- | --- |
| 1 | C1-C2-C3-C4 113°; C2-C3-C4-C5 67°; C3-C4-C5-O6 10°; C4-C5-C7-C8 -53°; C5-C7-C8-F9 -50° | 0.000 |
| 2 | C1-C2-C3-C4 119°; C2-C3-C4-C5 178°; C3-C4-C5-O6 -5°; C4-C5-C7-C8 51°; C5-C7-C8-F9 49° | 0.006 |
| 3 | C1-C2-C3-C4 0°; C2-C3-C4-C5 180°; C3-C4-C5-O6 4°; C4-C5-C7-C8 -48°; C5-C7-C8-F9 -170° | 0.009 |
| 4 | C1-C2-C3-C4 -118°; C2-C3-C4-C5 -177°; C3-C4-C5-O6 -4°; C4-C5-C7-C8 49°; C5-C7-C8-F9 -71° | 0.010 |
| 5 | C1-C2-C3-C4 -119°; C2-C3-C4-C5 -179°; C3-C4-C5-O6 -6°; C4-C5-C7-C8 -91°; C5-C7-C8-F9 -59° | 0.014 |

### C=CCCC(=O)CC(F)F

| conformer | shape | energy above the lowest (eV) |
| --- | --- | --- |
| 1 | C1-C2-C3-C4 115°; C2-C3-C4-C5 69°; C3-C4-C5-O6 9°; C4-C5-C7-C8 -144°; C5-C7-C8-F9 70° | 0.000 |
| 2 | C1-C2-C3-C4 117°; C2-C3-C4-C5 178°; C3-C4-C5-O6 -1°; C4-C5-C7-C8 -118°; C5-C7-C8-F9 -176° | 0.010 |
| 3 | C1-C2-C3-C4 -1°; C2-C3-C4-C5 179°; C3-C4-C5-O6 -7°; C4-C5-C7-C8 154°; C5-C7-C8-F9 -72° | 0.013 |
| 4 | C1-C2-C3-C4 1°; C2-C3-C4-C5 -178°; C3-C4-C5-O6 1°; C4-C5-C7-C8 -109°; C5-C7-C8-F9 63° | 0.017 |
| 5 | C1-C2-C3-C4 124°; C2-C3-C4-C5 -58°; C3-C4-C5-O6 127°; C4-C5-C7-C8 -155°; C5-C7-C8-F9 -172° | 0.026 |

### C=CCCC(=O)CC=O

| conformer | shape | energy above the lowest (eV) |
| --- | --- | --- |
| 1 | C1-C2-C3-C4 -125°; C2-C3-C4-C5 62°; C3-C4-C5-O6 -114°; C4-C5-C7-C8 -110°; C5-C7-C8-O9 129° | 0.000 |
| 2 | C1-C2-C3-C4 -113°; C2-C3-C4-C5 70°; C3-C4-C5-O6 38°; C4-C5-C7-C8 76°; C5-C7-C8-O9 -96° | 0.019 |
| 3 | C1-C2-C3-C4 -118°; C2-C3-C4-C5 -177°; C3-C4-C5-O6 -3°; C4-C5-C7-C8 -75°; C5-C7-C8-O9 6° | 0.022 |
| 4 | C1-C2-C3-C4 117°; C2-C3-C4-C5 178°; C3-C4-C5-O6 -6°; C4-C5-C7-C8 -76°; C5-C7-C8-O9 5° | 0.028 |
| 5 | C1-C2-C3-C4 -118°; C2-C3-C4-C5 -178°; C3-C4-C5-O6 6°; C4-C5-C7-C8 -168°; C5-C7-C8-O9 129° | 0.029 |